Computed isomers (gas phase, 298.15 K)

C6H8N2O2S (±0.5 kcal/mol):

{"isomer": "NCN(C(=O)O)c1cccs1", "enthalpy_above_the_lowest_of_these_kcal_per_mol": 0.0}
{"isomer": "CS(=O)(=O)c1cccnc1N", "enthalpy_above_the_lowest_of_these_kcal_per_mol": 8.0}
{"isomer": "Cc1nccc(S(C)(=O)=O)n1", "enthalpy_above_the_lowest_of_these_kcal_per_mol": 19.4}
{"isomer": "C[S@](=O)c1nccc(CO)n1", "enthalpy_above_the_lowest_of_these_kcal_per_mol": 36.6}
{"isomer": "C[S@](=O)[C@@H]1NC(=O)[C@H]1CC#N", "enthalpy_above_the_lowest_of_these_kcal_per_mol": 38.6}

C9H9ClO (±0.5 kcal/mol):

{"isomer": "Cc1ccc(CC(=O)Cl)cc1", "enthalpy_above_the_lowest_of_these_kcal_per_mol": 0.0}
{"isomer": "O=C(Cl)CCc1ccccc1", "enthalpy_above_the_lowest_of_these_kcal_per_mol": 1.1}
{"isomer": "CC(=O)Cc1cccc(Cl)c1", "enthalpy_above_the_lowest_of_these_kcal_per_mol": 5.8}
{"isomer": "O=Cc1cccc(CCCl)c1", "enthalpy_above_the_lowest_of_these_kcal_per_mol": 8.9}
{"isomer": "C/C(O)=C/c1ccc(Cl)cc1", "enthalpy_above_the_lowest_of_these_kcal_per_mol": 12.9}
{"isomer": "O=CCc1cccc(CCl)c1", "enthalpy_above_the_lowest_of_these_kcal_per_mol": 13.0}
{"isomer": "C=C(O)Cc1ccc(Cl)cc1", "enthalpy_above_the_lowest_of_these_kcal_per_mol": 16.9}
{"isomer": "C=C[C@H](O)c1ccc(Cl)cc1", "enthalpy_above_the_lowest_of_these_kcal_per_mol": 23.9}
{"isomer": "C/C(Cl)=C\\Oc1ccccc1", "enthalpy_above_the_lowest_of_these_kcal_per_mol": 27.5}
{"isomer": "C=CCOc1cccc(Cl)c1", "enthalpy_above_the_lowest_of_these_kcal_per_mol": 31.5}
{"isomer": "C#CCC[C@H](Cl)c1ccco1", "enthalpy_above_the_lowest_of_these_kcal_per_mol": 60.9}
{"isomer": "ClC[C@@H]1[C@H]2[C@H](c3ccco3)[C@@H]12", "enthalpy_above_the_lowest_of_these_kcal_per_mol": 72.5}

C4H8ClNO2 (±0.4 kcal/mol):

{"isomer": "CCOC(=O)NCCl", "enthalpy_above_the_lowest_of_these_kcal_per_mol": 0.0}
{"isomer": "CCNC(=O)OCCl", "enthalpy_above_the_lowest_of_these_kcal_per_mol": 4.0}
{"isomer": "CC(=O)OCNCCl", "enthalpy_above_the_lowest_of_these_kcal_per_mol": 6.7}
{"isomer": "NC(=O)COCCCl", "enthalpy_above_the_lowest_of_these_kcal_per_mol": 11.7}
{"isomer": "O=CN(CO)CCCl", "enthalpy_above_the_lowest_of_these_kcal_per_mol": 13.2}
{"isomer": "COC(=O)CNCCl", "enthalpy_above_the_lowest_of_these_kcal_per_mol": 13.9}
{"isomer": "N=C(CO)OCCCl", "enthalpy_above_the_lowest_of_these_kcal_per_mol": 25.5}
{"isomer": "CC(=O)ONCCCl", "enthalpy_above_the_lowest_of_these_kcal_per_mol": 41.1}

C8H12F3NO2 (±0.2 kcal/mol):

{"isomer": "O/N=C/C1(OC(F)(F)F)CCCCC1", "enthalpy_above_the_lowest_of_these_kcal_per_mol": 0.0}
{"isomer": "O/N=C\\C1(OC(F)(F)F)CCCCC1", "enthalpy_above_the_lowest_of_these_kcal_per_mol": 2.6}